Heats of reaction, computed (gas phase, 298.15 K, machine-learned potential, ±0.9 kcal/mol)

reaction: type; reaction enthalpy (kcal/mol)
- CN(C)c1nc(C=O)c([N+](=O)[O-])c(C=O)n1 + O → CN(C)c1nc(C=O)cc(C=O)n1 + O[N+](=O)[O-]: reverse of the nitration of the aromatic ring with nitric acid; 16.8
- C=O + Cc1cc(C=O)nc(N(C)C)n1 → CN(C)c1nc(C=O)cc(C=O)n1 + C: reverse of the exchange of groups with methane; -7.7
- CN(CCl)c1nc(C=O)cc(C=O)n1 + Cl → CN(C)c1nc(C=O)cc(C=O)n1 + ClCl: reverse of the chlorination of a saturated carbon; 31.2
- CN=Cc1cc(C=O)nc(N(C)C)n1 + O → CN(C)c1nc(C=O)cc(C=O)n1 + CN: reverse of the imine formation with methylamine; 7.6
- CN(C)c1nc(C=O)cc(C(O)O)n1 → CN(C)c1nc(C=O)cc(C=O)n1 + O: reverse of the hydration of the carbonyl group; 7.3
- CN(C)c1nc(C=O)c(Cl)c(C=O)n1 + Cl → CN(C)c1nc(C=O)cc(C=O)n1 + ClCl: reverse of the chlorination of the aromatic ring; 18.9
- CN(C)c1nc(C=O)cc(C(O)C#N)n1 → CN(C)c1nc(C=O)cc(C=O)n1 + C#N: reverse of the addition of hydrogen cyanide to the carbonyl group; 13.3
- COC(O)c1cc(C=O)nc(N(C)C)n1 → CN(C)c1nc(C=O)cc(C=O)n1 + CO: reverse of the addition of methanol to the carbonyl group; 12.5
- CN(C)c1nc(CO)cc(-c2cccc(Cl)c2)n1 + Cl → CN(C)c1nc(CO)cc(-c2ccccc2)n1 + ClCl: reverse of the chlorination of the aromatic ring; 29.3
- CN(C)c1nc(-c2ccccc2)cc(C(O)Cl)n1 + Cl → CN(C)c1nc(CO)cc(-c2ccccc2)n1 + ClCl: reverse of the chlorination of a saturated carbon; 33.1
- CO + Cc1cc(-c2ccccc2)nc(N(C)C)n1 → CN(C)c1nc(CO)cc(-c2ccccc2)n1 + C: reverse of the exchange of groups with methane; -6.3
- CN(CCl)c1nc(CO)cc(-c2ccccc2)n1 + Cl → CN(C)c1nc(CO)cc(-c2ccccc2)n1 + ClCl: reverse of the chlorination of a saturated carbon; 32.3
- CN(C)c1nc(CO)cc(-c2ccc([N+](=O)[O-])cc2)n1 + O → CN(C)c1nc(CO)cc(-c2ccccc2)n1 + O[N+](=O)[O-]: reverse of the nitration of the aromatic ring with nitric acid; 30.2
- CN(C)c1nc(CO)cc(-c2ccc(Cl)cc2)n1 + Cl → CN(C)c1nc(CO)cc(-c2ccccc2)n1 + ClCl: reverse of the chlorination of the aromatic ring; 29.5
- CN(C)c1nc(CO)c([N+](=O)[O-])c(-c2ccccc2)n1 + O → CN(C)c1nc(CO)cc(-c2ccccc2)n1 + O[N+](=O)[O-]: reverse of the nitration of the aromatic ring with nitric acid; 23.3
- CN(C)c1nc(C=O)cc(-c2ccccc2)n1 + [H][H] → CN(C)c1nc(CO)cc(-c2ccccc2)n1: reverse of the loss of hydrogen from the alcohol; -19.0
- COC(=O)c1cc(Cl)nc(N(C)C)n1 + O → CN(C)c1nc(Cl)cc(C(=O)O)n1 + CO: reverse of the esterification with methanol; 2.6
- CN(C)c1nccc(Cl)n1 + O=C=O → CN(C)c1nc(Cl)cc(C(=O)O)n1: reverse of the loss of carbon dioxide; 4.8
- CN(CCl)c1nc(Cl)cc(C(=O)O)n1 + Cl → CN(C)c1nc(Cl)cc(C(=O)O)n1 + ClCl: reverse of the chlorination of a saturated carbon; 30.6
- CN(C)c1nc(Cl)c(Cl)c(C(=O)O)n1 + Cl → CN(C)c1nc(Cl)cc(C(=O)O)n1 + ClCl: reverse of the chlorination of the aromatic ring; 20.4
- CNC(=O)c1cc(Cl)nc(N(C)C)n1 + O → CN(C)c1nc(Cl)cc(C(=O)O)n1 + CN: reverse of the condensation of the acid with methylamine; 10.1
- CN(C)c1nc(Cl)c([N+](=O)[O-])c(C(=O)O)n1 + O → CN(C)c1nc(Cl)cc(C(=O)O)n1 + O[N+](=O)[O-]: reverse of the nitration of the aromatic ring with nitric acid; 16.5
- CN(CCl)c1nc(O)cc(C2CC2)n1 + Cl → CN(C)c1nc(O)cc(C2CC2)n1 + ClCl: reverse of the chlorination of a saturated carbon; 32.5
- CN(C)c1nc(O)c(Cl)c(C2CC2)n1 + Cl → CN(C)c1nc(O)cc(C2CC2)n1 + ClCl: reverse of the chlorination of the aromatic ring; 25.6
- CCCc1cc(O)nc(N(C)C)n1 → CN(C)c1nc(O)cc(C2CC2)n1 + [H][H]: reverse of the opening of the three-membered ring with hydrogen; 34.0
- CN(C)c1nc(O)c([N+](=O)[O-])c(C2CC2)n1 + O → CN(C)c1nc(O)cc(C2CC2)n1 + O[N+](=O)[O-]: reverse of the nitration of the aromatic ring with nitric acid; 27.1
- CN(C)c1nc(O)cc(C2(Cl)CC2)n1 + Cl → CN(C)c1nc(O)cc(C2CC2)n1 + ClCl: reverse of the chlorination of a saturated carbon; 27.9
- CC(C)c1cc(O)nc(N(C)C)n1 → CN(C)c1nc(O)cc(C2CC2)n1 + [H][H]: reverse of the opening of the three-membered ring with hydrogen; 35.3
- CN(C)c1nc(O)c([N+](=O)[O-])c(F)n1 + O → CN(C)c1nc(O)cc(F)n1 + O[N+](=O)[O-]: reverse of the nitration of the aromatic ring with nitric acid; 24.8
- CN(C)c1nc(O)c(Cl)c(F)n1 + Cl → CN(C)c1nc(O)cc(F)n1 + ClCl: reverse of the chlorination of the aromatic ring; 23.3
- CN(CCl)c1nc(O)cc(F)n1 + Cl → CN(C)c1nc(O)cc(F)n1 + ClCl: reverse of the chlorination of a saturated carbon; 31.4
- N#Cc1cc(C(=O)OCCl)nc(C(F)(F)F)n1 + Cl → COC(=O)c1cc(C#N)nc(C(F)(F)F)n1 + ClCl: reverse of the chlorination of a saturated carbon; 26.7
- COC(=O)c1nc(C(F)(F)F)nc(C#N)c1Cl + Cl → COC(=O)c1cc(C#N)nc(C(F)(F)F)n1 + ClCl: reverse of the chlorination of the aromatic ring; 21.7
- COC(=O)c1nc(C(F)(F)F)nc(C#N)c1[N+](=O)[O-] + O → COC(=O)c1cc(C#N)nc(C(F)(F)F)n1 + O[N+](=O)[O-]: reverse of the nitration of the aromatic ring with nitric acid; 14.1
- CO + N#Cc1cc(C(=O)O)nc(C(F)(F)F)n1 → COC(=O)c1cc(C#N)nc(C(F)(F)F)n1 + O: reverse of the hydrolysis of the C(=O)-O bond; -4.4
- COC(=O)c1cc(C#N)nc(C)n1 + FC(F)F → COC(=O)c1cc(C#N)nc(C(F)(F)F)n1 + C: reverse of the exchange of groups with methane; 4.0
- COC(=O)c1cc(C(N)=O)nc(C(F)(F)F)n1 → COC(=O)c1cc(C#N)nc(C(F)(F)F)n1 + O: reverse of the addition of water to the C≡N bond; 27.0
- CC(C)c1cc(C(=O)O)nc(Br)n1 + CO → COC(=O)c1cc(C(C)C)nc(Br)n1 + O: reverse of the hydrolysis of the C(=O)-O bond; -2.5
- COC(=O)c1cc(C(C)C)nc(Cl)n1 + Br → COC(=O)c1cc(C(C)C)nc(Br)n1 + Cl: reverse of the exchange of bromine for chlorine; -0.2
- COC(=O)c1nc(Br)nc(C(C)C)c1[N+](=O)[O-] + O → COC(=O)c1cc(C(C)C)nc(Br)n1 + O[N+](=O)[O-]: reverse of the nitration of the aromatic ring with nitric acid; 19.3
- CC(C)c1cc(C(=O)OCCl)nc(Br)n1 + Cl → COC(=O)c1cc(C(C)C)nc(Br)n1 + ClCl: reverse of the chlorination of a saturated carbon; 27.4
- COC(=O)c1cc(C(C)(C)Cl)nc(Br)n1 + Cl → COC(=O)c1cc(C(C)C)nc(Br)n1 + ClCl: reverse of the chlorination of a saturated carbon; 29.6
- COC(=O)c1nc(Br)nc(C(C)C)c1Cl + Cl → COC(=O)c1cc(C(C)C)nc(Br)n1 + ClCl: reverse of the chlorination of the aromatic ring; 22.9
- COC(=O)c1cc(N(C)C)nc(C(=O)CCl)n1 + Cl → COC(=O)c1cc(N(C)C)nc(C(C)=O)n1 + ClCl: reverse of the chlorination of a saturated carbon; 24.5
- CC(=O)c1nc(C(=O)OCCl)cc(N(C)C)n1 + Cl → COC(=O)c1cc(N(C)C)nc(C(C)=O)n1 + ClCl: reverse of the chlorination of a saturated carbon; 27.8
- CC(=O)c1nc(C)cc(N(C)C)n1 + COC=O → COC(=O)c1cc(N(C)C)nc(C(C)=O)n1 + C: reverse of the exchange of groups with methane; -4.5
- COC(=O)c1cc(N(C)C)nc(C(C)(O)C#N)n1 → COC(=O)c1cc(N(C)C)nc(C(C)=O)n1 + C#N: reverse of the addition of hydrogen cyanide to the carbonyl group; 15.0
- CN=C(C)c1nc(C(=O)OC)cc(N(C)C)n1 + O → COC(=O)c1cc(N(C)C)nc(C(C)=O)n1 + CN: reverse of the imine formation with methylamine; 1.1
- COC(=O)c1cc(N(C)C)nc(C(C)(O)O)n1 → COC(=O)c1cc(N(C)C)nc(C(C)=O)n1 + O: reverse of the hydration of the carbonyl group; 7.9
- COC(=O)c1nc(C(C)=O)nc(N(C)C)c1[N+](=O)[O-] + O → COC(=O)c1cc(N(C)C)nc(C(C)=O)n1 + O[N+](=O)[O-]: reverse of the nitration of the aromatic ring with nitric acid; 17.8
- COC(=O)c1cc(N(C)C)nc(C(C)=NO)n1 + O → COC(=O)c1cc(N(C)C)nc(C(C)=O)n1 + NO: reverse of the oxime formation; 12.0
- COC(=O)c1cc(NC(=O)CCl)nc(N)n1 + Cl → COC(=O)c1cc(NC(C)=O)nc(N)n1 + ClCl: reverse of the chlorination of a saturated carbon; 26.1
- COC(=O)c1nc(N)nc(NC(C)=O)c1[N+](=O)[O-] + O → COC(=O)c1cc(NC(C)=O)nc(N)n1 + O[N+](=O)[O-]: reverse of the nitration of the aromatic ring with nitric acid; 21.4
- CC(=O)Nc1cc(C(=O)O)nc(N)n1 + CO → COC(=O)c1cc(NC(C)=O)nc(N)n1 + O: reverse of the hydrolysis of the C(=O)-O bond; -2.1
- CC(=O)O + COC(=O)c1cc(N)nc(N)n1 → COC(=O)c1cc(NC(C)=O)nc(N)n1 + O: reverse of the hydrolysis of the C(=O)-N bond; 1.4
- CC(=O)Nc1cc(C(=O)OCCl)nc(N)n1 + Cl → COC(=O)c1cc(NC(C)=O)nc(N)n1 + ClCl: reverse of the chlorination of a saturated carbon; 28.0
- COC(=O)c1nc(N)nc(NC(C)=O)c1Cl + Cl → COC(=O)c1cc(NC(C)=O)nc(N)n1 + ClCl: reverse of the chlorination of the aromatic ring; 21.8
- COC(=O)c1cc(O)nc(Cl)n1 + Cl → COC(=O)c1cc(O)ncn1 + ClCl: reverse of the chlorination of the aromatic ring; 29.4
- COC(=O)c1cc(O)nc([N+](=O)[O-])n1 + O → COC(=O)c1cc(O)ncn1 + O[N+](=O)[O-]: reverse of the nitration of the aromatic ring with nitric acid; 23.7
- O=C(OCCl)c1cc(O)ncn1 + Cl → COC(=O)c1cc(O)ncn1 + ClCl: reverse of the chlorination of a saturated carbon; 27.5
- COC(=O)c1ncnc(O)c1[N+](=O)[O-] + O → COC(=O)c1cc(O)ncn1 + O[N+](=O)[O-]: reverse of the nitration of the aromatic ring with nitric acid; 20.3
- COC(=O)c1ncnc(O)c1Cl + Cl → COC(=O)c1cc(O)ncn1 + ClCl: reverse of the chlorination of the aromatic ring; 22.0
- CO + O=C(O)c1cc(O)ncn1 → COC(=O)c1cc(O)ncn1 + O: reverse of the hydrolysis of the C(=O)-O bond; -2.2
- COC(=O)c1cc(OC)nc(-c2ccccc2[N+](=O)[O-])n1 + O → COC(=O)c1cc(OC)nc(-c2ccccc2)n1 + O[N+](=O)[O-]: reverse of the nitration of the aromatic ring with nitric acid; 25.7
- CO + COc1cc(C(=O)O)nc(-c2ccccc2)n1 → COC(=O)c1cc(OC)nc(-c2ccccc2)n1 + O: reverse of the hydrolysis of the C(=O)-O bond; -2.3
- COC(=O)c1cc(OCCl)nc(-c2ccccc2)n1 + Cl → COC(=O)c1cc(OC)nc(-c2ccccc2)n1 + ClCl: reverse of the chlorination of a saturated carbon; 28.7
- COC(=O)c1cc(OC)nc(-c2ccc([N+](=O)[O-])cc2)n1 + O → COC(=O)c1cc(OC)nc(-c2ccccc2)n1 + O[N+](=O)[O-]: reverse of the nitration of the aromatic ring with nitric acid; 30.5
- COc1cc(C(=O)OCCl)nc(-c2ccccc2)n1 + Cl → COC(=O)c1cc(OC)nc(-c2ccccc2)n1 + ClCl: reverse of the chlorination of a saturated carbon; 27.7
- COC(=O)c1cc(OC)nc(-c2ccc(Cl)cc2)n1 + Cl → COC(=O)c1cc(OC)nc(-c2ccccc2)n1 + ClCl: reverse of the chlorination of the aromatic ring; 29.7
- COC(=O)c1cc(OC)nc(-c2ccccc2Cl)n1 + Cl → COC(=O)c1cc(OC)nc(-c2ccccc2)n1 + ClCl: reverse of the chlorination of the aromatic ring; 24.7
- COC(=O)c1nc(C(N)=O)c(Cl)c(N(C)C)n1 + Cl → COC(=O)c1nc(C(N)=O)cc(N(C)C)n1 + ClCl: reverse of the chlorination of the aromatic ring; 17.0
- COC=O + Cc1nc(C(N)=O)cc(N(C)C)n1 → COC(=O)c1nc(C(N)=O)cc(N(C)C)n1 + C: reverse of the exchange of groups with methane; -1.6
- COC(=O)c1nc(C)cc(N(C)C)n1 + NC=O → COC(=O)c1nc(C(N)=O)cc(N(C)C)n1 + C: reverse of the exchange of groups with methane; -10.7
- COC(=O)c1nc(C(=O)O)cc(N(C)C)n1 + N → COC(=O)c1nc(C(N)=O)cc(N(C)C)n1 + O: reverse of the hydrolysis of the C(=O)-N bond; -3.8
- COC(=O)c1nc(C(N)=O)cc(N(C)CCl)n1 + Cl → COC(=O)c1nc(C(N)=O)cc(N(C)C)n1 + ClCl: reverse of the chlorination of a saturated carbon; 31.1
- CN(C)c1cc(C(N)=O)nc(C(=O)OCCl)n1 + Cl → COC(=O)c1nc(C(N)=O)cc(N(C)C)n1 + ClCl: reverse of the chlorination of a saturated carbon; 28.1
- CN(C)c1cc(C(N)=O)nc(C(=O)O)n1 + CO → COC(=O)c1nc(C(N)=O)cc(N(C)C)n1 + O: reverse of the hydrolysis of the C(=O)-O bond; -3.0
- COC(=O)c1nc(C(N)=O)c([N+](=O)[O-])c(N(C)C)n1 + O → COC(=O)c1nc(C(N)=O)cc(N(C)C)n1 + O[N+](=O)[O-]: reverse of the nitration of the aromatic ring with nitric acid; 15.8